# Geometry (calculated, gas phase, Å, at the energy minimum)

## CP(C)/C(=C/Cl)Sc1nccnn1, C7H9ClN3PS

22
C7H9ClN3PS
C -1.644 -2.783 0.988
P -0.678 -1.491 1.865
C -1.705 -0.030 1.451
C 0.690 -1.254 0.673
C 1.933 -1.278 1.167
Cl 3.359 -1.020 0.254
S 0.394 -1.032 -1.058
C 0.656 0.692 -1.258
N 0.552 1.099 -2.535
C 0.741 2.391 -2.710
C 1.020 3.228 -1.628
N 1.098 2.757 -0.392
N 0.912 1.451 -0.195
H -1.095 -3.723 1.000
H -2.582 -2.931 1.522
H -1.863 -2.502 -0.042
H -2.650 -0.111 1.988
H -1.908 0.031 0.381
H -1.194 0.876 1.773
H 2.113 -1.435 2.221
H 0.671 2.775 -3.720
H 1.179 4.290 -1.746

Rotational constants (GHz): 0.762, 0.428, 0.345

## CO[C@@H]1C[C@@](F)(C#N)C[C@@H]1[C@H](C)c1ccncn1, C13H16FN3O

34
C13H16FN3O
C -2.550 2.174 1.644
O -1.713 1.425 0.790
C -0.486 1.063 1.390
C 0.492 2.232 1.483
C 1.034 2.397 0.056
F 0.338 3.407 -0.594
C 2.454 2.785 0.051
N 3.580 3.046 0.077
C 0.780 1.052 -0.650
C 0.234 0.114 0.435
C -0.624 -1.023 -0.114
C -1.193 -1.893 1.006
C 0.195 -1.869 -1.053
C -0.194 -2.111 -2.366
C 0.631 -2.914 -3.138
N 1.760 -3.446 -2.665
C 2.040 -3.152 -1.396
N 1.326 -2.396 -0.565
H -3.493 2.314 1.124
H -2.729 1.638 2.580
H -2.127 3.155 1.874
H -0.672 0.615 2.372
H 0.060 3.166 1.833
H 1.309 1.962 2.152
H 1.671 0.664 -1.136
H 0.021 1.239 -1.409
H 1.072 -0.328 0.980
H -1.448 -0.584 -0.678
H -1.777 -2.716 0.596
H -0.385 -2.315 1.603
H -1.845 -1.306 1.651
H -1.102 -1.685 -2.768
H 0.387 -3.138 -4.169
H 2.953 -3.573 -0.996

Rotational constants (GHz): 0.620, 0.283, 0.225

## CO[C@@H]1C[C@](F)(C#N)C[C@@H]1[C@H](C)c1ccncn1, C13H16FN3O

34
C13H16FN3O
C 2.824 0.909 -2.192
O 1.794 0.282 -1.461
C 1.521 0.930 -0.230
C 2.555 0.555 0.842
C 1.940 -0.624 1.623
F 1.618 -0.186 2.904
C 2.855 -1.765 1.773
N 3.576 -2.665 1.850
C 0.649 -0.977 0.893
C 0.207 0.365 0.309
C -0.922 0.265 -0.714
C -1.239 1.623 -1.337
C -2.152 -0.295 -0.047
C -2.760 -1.471 -0.470
C -3.888 -1.890 0.219
N -4.392 -1.209 1.250
C -3.734 -0.096 1.574
N -2.646 0.398 0.987
H 3.772 0.908 -1.649
H 2.949 0.349 -3.114
H 2.558 1.944 -2.429
H 1.479 2.011 -0.391
H 3.512 0.290 0.399
H 2.720 1.364 1.551
H -0.062 -1.432 1.579
H 0.869 -1.678 0.087
H -0.126 1.011 1.125
H -0.613 -0.426 -1.500
H -0.376 2.003 -1.882
H -1.515 2.337 -0.562
H -2.071 1.542 -2.036
H -2.366 -2.038 -1.301
H -4.407 -2.798 -0.059
H -4.126 0.468 2.409

Rotational constants (GHz): 0.628, 0.277, 0.226

## CS(=O)(=O)C/C=C/C(N)=O, C5H9NO3S

19
C5H9NO3S
C 0.078 -1.320 2.236
S 1.396 -0.298 1.659
O 0.984 1.070 1.778
O 2.615 -0.737 2.271
C 1.511 -0.687 -0.086
C 0.219 -0.494 -0.807
C -0.250 0.699 -1.170
C -1.580 0.798 -1.835
N -1.967 2.066 -2.131
O -2.262 -0.175 -2.099
H -0.836 -1.050 1.715
H 0.339 -2.363 2.079
H -0.013 -1.109 3.299
H 2.287 -0.001 -0.426
H 1.887 -1.705 -0.153
H -0.394 -1.363 -1.017
H 0.309 1.604 -0.967
H -2.880 2.203 -2.523
H -1.443 2.861 -1.821

Rotational constants (GHz): 2.744, 0.532, 0.515